Deprotonation enthalpy by substituent, calculated (gas phase, 298.15 K, machine-learned potential, ±0.5 kcal/mol)

substituent: molecule; product; deprotonation enthalpy (kcal/mol)
acetoxy: CC(=O)OCNS(=O)(=O)CCl; CC(=O)OC[N-]S(=O)(=O)CCl; 332.3
hydroxymethyl: O=S(=O)(CCl)NCCO; O=S(=O)(CCl)[N-]CCO; 333.8
ethynyl: C#CCNS(=O)(=O)CCl; C#CC[N-]S(=O)(=O)CCl; 337.0
dimethylamino: CN(C)CNS(=O)(=O)CCl; CN(C)C[N-]S(=O)(=O)CCl; 339.0
vinyl: C=CCNS(=O)(=O)CCl; C=CC[N-]S(=O)(=O)CCl; 339.3